Calculated geometry (isolated molecules, Å, at the energy minimum)

CC(C)CCC(F)F, C6H12F2:

20
C6H12F2
C 2.15 -0.21 1.04
C 0.67 -0.46 0.81
C -0.15 0.13 1.96
C 0.24 0.12 -0.53
C -1.21 -0.19 -0.90
C -1.55 0.28 -2.29
F -1.46 1.64 -2.36
F -2.83 -0.04 -2.60
H 2.49 -0.64 1.98
H 2.75 -0.64 0.23
H 2.36 0.86 1.07
H 0.50 -1.54 0.79
H 0.22 -0.25 2.92
H -1.20 -0.12 1.89
H -0.05 1.21 1.98
H 0.39 1.20 -0.52
H 0.89 -0.28 -1.31
H -1.39 -1.26 -0.87
H -1.91 0.29 -0.22
H -0.90 -0.13 -3.06

Rotational constants (GHz): 4.290, 0.821, 0.782

CC(C)CCC=O, C6H12O:

19
C6H12O
C 0.96 1.32 0.91
C 0.18 0.92 -0.34
C -0.85 1.98 -0.68
C -0.50 -0.44 -0.18
C 0.46 -1.60 0.02
C -0.21 -2.94 0.06
O -1.41 -3.12 -0.03
H 1.40 2.30 0.79
H 1.77 0.62 1.14
H 0.29 1.35 1.78
H 0.89 0.85 -1.17
H -1.58 2.07 0.13
H -1.40 1.73 -1.59
H -0.39 2.95 -0.82
H -1.20 -0.40 0.66
H -1.11 -0.64 -1.06
H 1.02 -1.51 0.96
H 1.21 -1.64 -0.77
H 0.46 -3.81 0.18

Rotational constants (GHz): 5.526, 1.235, 1.082